Bonds broken and formed, calculated (isolated molecules, 298.15 K, bond dissociation enthalpies in kJ/mol, ±2 kJ/mol)

C=CC(F)OC=CS(C)(=O)=O + chloromethane, CCl -> COC=CS(C)(=O)=O + C=CC(F)Cl
Broken: O-C in C=CC(F)OC=CS(C)(=O)=O 260, C-Cl in chloromethane, CCl 350
Formed: O-C in COC=CS(C)(=O)=O 294, C-Cl in C=CC(F)Cl 292
ΔH = 610 - 586 = 24 kJ/mol